Reaction thermochemistry, calculated (isolated molecules, 298.15 K, from a machine-learned potential, ±0.6 kcal/mol):

reaction: ΔH (kcal/mol); ΔG (kcal/mol)
C1CC2CSC2C1 + ClCl -> ClC1CC2CSC2C1 + Cl: -30.7; -30.3
C1CC2CSCC2N1 + ClCl -> ClC1SCC2NCCC21 + Cl: -28.9; -28.0
C1CC2CSCCC2O1 + ClCl -> ClC1SCCC2OCCC21 + Cl: -28.4; -28.0
C1CC2CSCNC2N1 + ClCl -> ClC1CNC2NCSCC12 + Cl: -30.4; -29.8
C1CC2CSNC2CN1 + ClCl -> ClC12CNCCC1CSN2 + Cl: -32.8; -32.3
C1CC2CSSC2C1 + ClCl -> ClC1CC2CSSC2C1 + Cl: -33.5; -32.9
C1CC2NC2CS1 + ClCl -> ClC1CSCC2NC12 + Cl: -31.4; -30.8
C1CC2NCC2CN1 + ClCl -> ClC1NCCC2NCC12 + Cl: -34.1; -33.4
C1CC2NCNC2N1 + ClCl -> ClC12NCCC1NCN2 + Cl: -36.5; -35.8
C1CC2NCOC2C1 + ClCl -> ClC12CCCC1NCO2 + Cl: -32.4; -32.0